Electron affinities of radicals (calculated, isolated molecules, 298.15 K, ±0.5 kcal/mol)

radical,anion,electron affinity (kcal/mol)
[NH]Cc1cccnc1C(F)(F)F,[NH-]Cc1cccnc1C(F)(F)F,31.3
C=CCCc1cccc([NH])c1,C=CCCc1cccc([NH-])c1,38.9
[O]Cc1c[nH]cn1,[O-]Cc1c[nH]cn1,43.0
[CH2]S(=O)(=O)c1ccc2ccc(N)cc2n1,[CH2-]S(=O)(=O)c1ccc2ccc(N)cc2n1,54.7
CS(=O)(=O)c1ccc2ccc([NH])cc2n1,CS(=O)(=O)c1ccc2ccc([NH-])cc2n1,60.4
OCC1=C[N]C=N1,OCc1c[n-]cn1,64.2